**Calculated electron affinities of radicals (gas phase, 298.15 K, machine-learned potential, ±2 kJ/mol)**

radical,anion,electron affinity (kJ/mol)
CN(C)COC(=O)[CH]F,CN(C)COC(=O)[CH-]F,169
CC1C[C](C=O)C(=O)O1,CC1C[C-](C=O)C(=O)O1,277
[CH2]C(=O)CC1NC(=O)C1C1CO1,[CH2-]C(=O)CC1NC(=O)C1C1CO1,234
CC(=O)[CH]C1NC(=O)C1C1CO1,CC(=O)[CH-]C1NC(=O)C1C1CO1,234
CC(=O)CC1[N]C(=O)C1C1CO1,CC(=O)CC1[N-]C(=O)C1C1CO1,309
CC(=O)CC1NC(=O)[C]1C1CO1,CC(=O)CC1NC(=O)[C-]1C1CO1,214
CC(C)c1cccc(CCC[NH])c1,CC(C)c1cccc(CCC[NH-])c1,95